Deprotonation enthalpies, computed (gas phase, 298.15 K, from a machine-learned potential, ±0.5 kcal/mol)

C=CCC(=O)NCC#N

ion formed: atom, deprotonation enthalpy (kcal/mol)
- C=CCC(=O)[N-]CC#N: N, 342.0
- C=C[CH-]C(=O)NCC#N: C, 352.0
- C=CCC(=O)N[CH-]C#N: C, 358.6

C=CCC(=O)OCC#N

- C=C[CH-]C(=O)OCC#N: C, 343.7
- C=CCC(=O)O[CH-]C#N: C, 362.1

C=CCC(=O)O

- C=CCC(=O)[O-]: O, 343.1
- C=C[CH-]C(=O)O: C, 353.4

CSC=CC(O)C1CO1

- CSC=CC([O-])C1CO1: O, 363.4

CC(=O)CCC(=N)O

- CC(=O)[CH-]CC(=N)O: C, 342.9
- CC(=O)CCC(=N)[O-]: O, 343.2

O=C(F)CCl

- O=C(F)[CH-]Cl: C, 349.6

CC(=O)OC=CCN

- [CH2-]C(=O)OC=CCN: C, 360.5
- CC(=O)OC=CC[NH-]: N, 390.1

OC1NCCCC1Br

- [O-]C1NCCCC1Br: O, 360.0
- OC1[N-]CCCC1Br: N, 370.5

OCC(CO)CCl

- [O-]CC(CO)CCl: O, 353.9